Calculated positions (Å) and forces (kcal/mol/Å, ±0.2), one bond to hydrogen stretched or pressed. Atoms in the order of the SMILES, hydrogens last

molecule                      bond    relaxed length (Å)  length (Å)  force on H, away from its neighbour (kcal/mol/Å)  energy above the relaxed shape (kcal/mol)
C[S@@](=O)[C@H](C=O)/C=C\N    C5–H14  1.103               1.433       -90.7                                             20.8
O=[N+]([O-])[C@@H](F)CC1CCC1  C9–H18  1.088               1.197       -60.5                                             3.6

C[S@@](=O)[C@H](C=O)/C=C\N

18
positions, forces
C -1.770 1.186 -0.237 -0.5 -0.9 0.3
S -0.558 1.214 1.074 -0.4 1.9 1.4
O -0.938 0.153 2.046 0.5 -0.4 -1.1
C 0.864 0.506 0.094 3.7 3.7 6.3
C 1.445 1.687 -0.645 39.8 52.1 17.2
O 1.227 1.917 -1.810 7.9 -0.5 27.0
C 0.548 -0.659 -0.770 0.7 1.0 -2.1
C 0.374 -1.904 -0.293 0.0 -0.3 1.0
N 0.372 -2.264 1.035 -0.3 0.8 0.1
H -1.904 0.155 -0.556 -0.2 0.2 -0.1
H -2.688 1.591 0.181 0.4 -0.1 -0.2
H -1.415 1.805 -1.059 0.0 0.3 -0.3
H 1.532 0.236 0.920 -0.2 0.5 -0.8
H 2.247 2.578 0.141 -51.5 -57.1 -48.2
H 0.530 -0.493 -1.835 -0.1 -0.4 -0.1
H 0.277 -2.719 -0.998 -0.1 -0.1 -0.3
H -0.029 -1.581 1.667 0.3 -0.2 -0.2
H 0.074 -3.203 1.226 0.1 -0.4 -0.1

O=[N+]([O-])[C@@H](F)CC1CCC1

20
positions, forces
O 0.274 2.625 -1.310 -0.5 0.4 -0.6
N 0.993 2.190 -0.438 0.7 -0.5 0.8
O 2.174 1.896 -0.544 0.0 0.1 -0.1
C 0.412 1.944 0.940 -0.3 -0.3 -0.3
F -0.810 2.520 0.983 0.0 0.1 0.1
C 0.330 0.458 1.201 -0.3 -0.1 0.4
C -0.525 -0.298 0.205 0.7 0.1 -0.4
C -0.707 -1.813 0.434 -1.8 -0.3 0.0
C -0.680 -1.999 -1.097 -50.4 3.2 -20.8
C 0.037 -0.637 -1.201 -2.1 0.3 -0.5
H 1.083 2.464 1.619 0.1 0.2 0.1
H 1.346 0.062 1.214 0.3 -0.2 0.0
H -0.080 0.350 2.208 0.1 0.0 -0.1
H -1.499 0.180 0.105 -0.6 0.2 0.0
H 0.188 -2.239 0.893 -0.2 0.0 -0.5
H -1.583 -2.145 0.987 0.4 0.2 -0.1
H -0.173 -2.874 -1.496 -2.2 0.2 -0.9
H -1.784 -1.941 -1.557 55.9 -3.2 23.0
H 1.120 -0.759 -1.162 0.1 -0.5 -0.1
H -0.218 0.022 -2.026 0.2 0.0 0.2